Reaction enthalpies from bond strengths (computed, isolated molecules, 298.15 K, bond dissociation enthalpies in kJ/mol, machine-learned potential, ±2 kJ/mol)

CCc1ccc(Cl)nc1 + water (O) -> CCc1ccc(Cl)nc1O + hydrogen ([H][H]); broken C-H in CCc1ccc(Cl)nc1 451.6, O-H in water (O) 496.4; formed C-O in CCc1ccc(Cl)nc1O 484.2, H-H in hydrogen ([H][H]) 435.4; ΔH 948.0 - 919.6 = 28.4 kJ/mol